Bond lengths and angles (calculated, gas phase, atoms numbered as in the SMILES, hydrogens last):

**CC(C)CCS(C)(=O)=O**

| bond | length (Å) |
| --- | --- |
| C1-C2 | 1.524 |
| C2-C3 | 1.523 |
| C2-C4 | 1.528 |
| C4-C5 | 1.523 |
| C5-S6 | 1.776 |
| S6-C7 | 1.767 |
| S6=O8 | 1.435 |
| S6=O9 | 1.435 |
| C1-H10 | 1.090 |
| C1-H11 | 1.090 |
| C1-H12 | 1.092 |
| C2-H13 | 1.095 |
| C3-H14 | 1.090 |
| C3-H15 | 1.091 |
| C3-H16 | 1.089 |
| C4-H17 | 1.092 |
| C4-H18 | 1.091 |
| C5-H19 | 1.091 |
| C5-H20 | 1.089 |
| C7-H21 | 1.087 |
| C7-H22 | 1.086 |
| C7-H23 | 1.086 |

| angle | value (degrees) |
| --- | --- |
| C1-C2-C3 | 110.3 |
| C1-C2-C4 | 112.1 |
| C3-C2-C4 | 109.5 |
| C2-C4-C5 | 112.9 |
| C4-C5-S6 | 109.9 |
| C5-S6-C7 | 103.5 |
| C5-S6-O8 | 108.3 |
| C5-S6-O9 | 108.2 |
| C7-S6-O8 | 107.9 |
| C7-S6-O9 | 107.9 |
| O8-S6-O9 | 119.9 |

**OCc1ccnc(Br)c1**

| bond | length (Å) |
| --- | --- |
| O1-C2 | 1.413 |
| C2-C3 | 1.508 |
| C3:C4 | 1.394 |
| C4:C5 | 1.386 |
| C5:N6 | 1.340 |
| N6:C7 | 1.316 |
| C7-Br8 | 1.895 |
| C7:C9 | 1.391 |
| C9:C3 | 1.388 |
| O1-H10 | 0.959 |
| C2-H11 | 1.090 |
| C2-H12 | 1.093 |
| C4-H13 | 1.080 |
| C5-H14 | 1.082 |
| C9-H15 | 1.080 |

| angle | value (degrees) |
| --- | --- |
| O1-C2-C3 | 113.4 |
| C2-C3-C4 | 121.3 |
| C2-C3-C9 | 120.5 |
| C4-C3-C9 | 118.1 |
| C3-C4-C5 | 118.7 |
| C4-C5-N6 | 123.7 |
| C5-N6-C7 | 116.4 |
| N6-C7-Br8 | 116.6 |
| N6-C7-C9 | 125.2 |
| Br8-C7-C9 | 118.3 |
| C7-C9-C3 | 117.8 |

**COc1c(F)ccc(Cl)c1CO**

| bond | length (Å) |
| --- | --- |
| C1-O2 | 1.430 |
| O2-C3 | 1.363 |
| C3:C4 | 1.393 |
| C4-F5 | 1.339 |
| C4:C6 | 1.380 |
| C6:C7 | 1.390 |
| C7:C8 | 1.386 |
| C8-Cl9 | 1.739 |
| C8:C10 | 1.395 |
| C10-C11 | 1.505 |
| C11-O12 | 1.421 |
| C10:C3 | 1.397 |
| C1-H13 | 1.091 |
| C1-H14 | 1.085 |
| C1-H15 | 1.090 |
| C6-H16 | 1.080 |
| C7-H17 | 1.079 |
| C11-H18 | 1.085 |
| C11-H19 | 1.091 |
| O12-H20 | 0.961 |

| angle | value (degrees) |
| --- | --- |
| C1-O2-C3 | 112.9 |
| O2-C3-C4 | 119.7 |
| O2-C3-C10 | 120.7 |
| C4-C3-C10 | 119.6 |
| C3-C4-F5 | 118.5 |
| C3-C4-C6 | 122.0 |
| F5-C4-C6 | 119.5 |
| C4-C6-C7 | 118.9 |
| C6-C7-C8 | 119.2 |
| C7-C8-Cl9 | 118.3 |
| C7-C8-C10 | 122.6 |
| Cl9-C8-C10 | 119.1 |
| C8-C10-C11 | 121.8 |
| C8-C10-C3 | 117.7 |

**C=CCOC(=O)[C@H](N)S**

| bond | length (Å) |
| --- | --- |
| C1=C2 | 1.329 |
| C2-C3 | 1.494 |
| C3-O4 | 1.434 |
| O4-C5 | 1.336 |
| C5=O6 | 1.203 |
| C5-C7 | 1.513 |
| C7-N8 | 1.432 |
| C7-S9 | 1.846 |
| C1-H10 | 1.080 |
| C1-H11 | 1.081 |
| C2-H12 | 1.084 |
| C3-H13 | 1.089 |
| C3-H14 | 1.088 |
| C7-H15 | 1.087 |
| N8-H16 | 1.010 |
| N8-H17 | 1.012 |
| S9-H18 | 1.339 |

| angle | value (degrees) |
| --- | --- |
| C1-C2-C3 | 125.3 |
| C2-C3-O4 | 112.5 |
| C3-O4-C5 | 115.8 |
| O4-C5-O6 | 125.4 |
| O4-C5-C7 | 111.6 |
| O6-C5-C7 | 123.1 |
| C5-C7-N8 | 108.7 |
| C5-C7-S9 | 107.0 |
| N8-C7-S9 | 116.8 |

**CS/C=C(/N)C1CC1**

| bond | length (Å) |
| --- | --- |
| C1-S2 | 1.805 |
| S2-C3 | 1.750 |
| C3=C4 | 1.347 |
| C4-N5 | 1.400 |
| C4-C6 | 1.478 |
| C6-C7 | 1.509 |
| C7-C8 | 1.497 |
| C8-C6 | 1.510 |
| C1-H9 | 1.087 |
| C1-H10 | 1.088 |
| C1-H11 | 1.088 |
| C3-H12 | 1.086 |
| N5-H13 | 1.008 |
| N5-H14 | 1.008 |
| C6-H15 | 1.079 |
| C7-H16 | 1.079 |
| C7-H17 | 1.079 |
| C8-H18 | 1.079 |
| C8-H19 | 1.079 |

| angle | value (degrees) |
| --- | --- |
| C1-S2-C3 | 99.8 |
| S2-C3-C4 | 124.0 |
| C3-C4-N5 | 120.8 |
| C3-C4-C6 | 123.2 |
| N5-C4-C6 | 115.8 |
| C4-C6-C7 | 122.1 |
| C4-C6-C8 | 119.9 |
| C7-C6-C8 | 59.5 |
| C6-C7-C8 | 60.3 |
| C7-C8-C6 | 60.2 |

**CC(C)(C)[C@H]1CCC[C@H]([N+](=O)[O-])[C@@H]1Oc1snnc1Cl**

| bond | length (Å) |
| --- | --- |
| C1-C2 | 1.531 |
| C2-C3 | 1.532 |
| C2-C4 | 1.530 |
| C2-C5 | 1.559 |
| C5-C6 | 1.539 |
| C6-C7 | 1.530 |
| C7-C8 | 1.527 |
| C8-C9 | 1.513 |
| C9-N10 | 1.513 |
| N10=O11 | 1.216 |
| N10-O12 | 1.223 |
| C9-C13 | 1.516 |
| C13-O14 | 1.447 |
| O14-C15 | 1.332 |
| C15:S16 | 1.707 |
| S16:N17 | 1.700 |
| N17:N18 | 1.286 |
| N18:C19 | 1.354 |
| C19-Cl20 | 1.704 |
| C13-C5 | 1.532 |
| C19:C15 | 1.375 |
| C1-H21 | 1.092 |
| C1-H22 | 1.091 |
| C1-H23 | 1.090 |
| C3-H24 | 1.090 |
| C3-H25 | 1.090 |
| C3-H26 | 1.091 |
| C4-H27 | 1.091 |
| C4-H28 | 1.089 |
| C4-H29 | 1.090 |
| C5-H30 | 1.096 |
| C6-H31 | 1.092 |
| C6-H32 | 1.090 |
| C7-H33 | 1.090 |
| C7-H34 | 1.090 |
| C8-H35 | 1.089 |
| C8-H36 | 1.088 |
| C9-H37 | 1.090 |
| C13-H38 | 1.088 |

| angle | value (degrees) |
| --- | --- |
| C1-C2-C3 | 107.6 |
| C1-C2-C4 | 108.5 |
| C1-C2-C5 | 110.8 |
| C3-C2-C4 | 107.7 |
| C3-C2-C5 | 107.1 |
| C4-C2-C5 | 114.9 |
| C2-C5-C6 | 115.8 |
| C2-C5-C13 | 115.8 |
| C6-C5-C13 | 109.5 |
| C5-C6-C7 | 114.9 |
| C6-C7-C8 | 112.1 |
| C7-C8-C9 | 108.6 |
| C8-C9-N10 | 112.4 |
| C8-C9-C13 | 112.3 |